## Geometry, computed (isolated molecules, Å, at the energy minimum)

28
C12H14OS
H 2.0915 -0.2880 2.0515
H -2.2630 1.0211 -1.2354
C -0.0129 -0.2606 2.1094
H -0.9264 0.2568 1.8457
H 1.9134 0.2131 -1.6721
C -0.7275 -1.8688 -2.1142
C -0.1798 -1.5855 2.7655
H 1.3971 -2.1197 -2.2959
O 2.5650 1.8590 0.8354
H -2.7839 -1.3086 -1.8515
S -1.1638 -2.7030 1.7172
H -0.9554 -2.8880 -2.3933
C 1.1845 0.2487 1.7965
C 0.5933 -1.4363 -2.0596
H -0.7569 -1.4984 3.6861
C -1.7548 -0.9802 -1.8129
H -0.4920 -2.4650 0.5833
H 1.1272 2.5027 -1.4175
C 0.2683 2.3384 0.5398
H 0.4840 3.3777 0.7858
H -0.5948 2.8643 -1.3593
H 0.7829 -2.0328 3.0008
C 1.4204 1.5092 1.0671
C -0.1382 0.7788 -1.4096
C 0.8844 -0.1212 -1.7107
H -0.6800 2.0656 0.9987
C -1.4588 0.3321 -1.4627
C 0.1762 2.1886 -0.9882

Structure: O=C(/C=C/CS)CCc1ccccc1

28
C12H14OS
H -2.8306 0.8395 0.0840
H -2.3005 2.2590 2.0274
H -0.4990 0.3456 -2.8072
H 1.0584 -3.0336 1.9524
H -0.0819 3.3460 2.2042
C -1.8568 1.3084 0.1574
C -1.2299 0.1943 -2.0148
H -1.4542 -1.9167 -2.4449
C 0.3287 1.7194 -0.7436
H -0.6441 -3.1267 0.3065
C -1.2054 -1.2767 -1.5941
C 0.1764 -1.6778 -1.1076
C -1.5604 2.1095 1.2539
H 2.4943 -1.0286 0.0982
C 0.6286 2.5259 0.3504
H 1.6008 2.9932 0.4221
H 3.2768 -2.1132 1.2492
H 1.2067 0.3219 1.9313
C 1.1820 -2.4392 1.0544
C 0.2227 -2.5046 0.1200
O 1.1717 -1.3078 -1.7020
H -1.9442 -1.4645 -0.8147
S 2.2663 -0.3422 2.4106
C -0.3143 2.7216 1.3532
H -2.2150 0.4300 -2.4193
H 1.0685 1.5562 -1.5159
C 2.3717 -1.5424 1.0437
C -0.9173 1.1035 -0.8549

Structure: O=C(/C=C\CS)CCc1ccccc1

23
C6H7N7O3
C 0.1709 0.7737 -1.2264
N -0.6712 0.7506 -0.1651
O 0.0039 1.6616 -2.1865
C -0.8224 -0.6631 1.8733
H 0.6399 -2.0956 1.9650
C -0.4831 -2.3207 3.6377
N -0.1619 -1.7249 2.4581
O -1.7920 -0.0999 2.3222
H 0.9142 0.5779 -3.6907
N 0.1821 -3.3222 4.1460
H -1.4608 1.3426 0.0264
N -1.4589 -2.8243 5.4957
C 0.9729 1.5750 -3.2579
H 1.9657 1.7048 -2.8310
N 1.0919 -0.1569 -1.1332
H 0.6783 3.6352 -3.7823
O -1.5047 -1.9201 4.3581
C 0.6264 2.6535 -4.2476
H 1.3328 2.6253 -5.0751
H -0.3757 2.5060 -4.6439
N -0.4900 -3.5807 5.3091
N 0.8431 -0.8257 0.0477
C -0.2014 -0.2722 0.6001

Structure: CCOc1nnc(C(=O)Nc2nnno2)[nH]1

15
C4H7FOS2
C 0.2511 0.3798 0.9853
C -0.3807 -0.3478 -2.2030
H 0.5998 -0.5867 -1.7961
H 0.9000 0.6438 2.9944
H 2.4278 -1.1581 1.8735
H -2.0336 0.9702 -1.7878
S -1.3594 0.1150 0.3011
S 1.3229 -1.6694 2.4281
O 1.1608 0.8919 0.3809
H -0.5783 -0.3344 2.8483
C 0.3909 -0.1148 2.4054
H -0.4441 1.6072 -1.3067
C -1.0619 0.7146 -1.3707
H -0.9870 -1.2502 -2.2628
F -0.2083 0.1390 -3.4899

Structure: O=C(CS)SCCF

18
C7H9NO
H -2.5469 -0.0132 3.0466
H 0.4506 -1.1010 -2.1528
H 2.1060 -0.9194 0.2085
H 1.7564 1.6163 -2.0128
C 1.1547 -0.4236 0.3543
C -0.8762 -0.1086 1.7563
H -1.2754 0.6467 1.0901
H 0.1933 1.3539 -0.3620
C -1.5897 -0.4637 2.8318
H -1.2252 -1.2163 3.5181
C -0.4013 0.6520 -2.9092
C 0.7686 0.5095 -0.7503
H 0.8003 -1.4132 2.1535
H -1.0219 -0.5733 -1.3273
C -0.0948 -0.2322 -1.7865
C 0.4171 -0.6933 1.4399
N -0.5865 1.4128 -3.7604
O 1.9709 0.9664 -1.3379

Structure: C=C/C=C\[C@@H](O)CC#N

28
C11H11NO5
O -2.3372 2.7446 -1.6833
C -0.6497 -1.2545 2.2100
C -0.5020 0.6014 -1.7049
H 1.9568 -1.8528 -1.4594
H -2.4217 0.7038 -1.7580
H -1.2501 -1.0783 0.1610
C 0.4304 -1.4296 3.0605
H -0.4211 0.9114 -0.6583
H 2.9505 -1.5745 0.8378
C 0.5517 -0.4217 -2.0046
H 0.8498 -0.5082 -3.0434
H -1.6457 -1.1882 2.6182
N 0.1901 -1.5054 4.5063
O -0.9662 4.0819 -2.8349
O 1.1596 -1.6629 5.2342
H -0.4021 1.5463 -3.6388
C -0.3003 1.8276 -2.5881
C -1.3129 2.8999 -2.3047
C 0.8830 -1.2757 0.3354
O -1.7735 0.0106 -1.9354
C 1.7297 -1.5502 2.5916
H -1.6801 4.6987 -2.6265
H 2.5385 -1.6974 3.2893
C -0.4180 -1.1819 0.8435
C 1.9447 -1.4800 1.2242
C 1.1619 -1.2053 -1.1072
O -0.9641 -1.4048 4.8952
H 0.6982 2.2452 -2.4595

Structure: O=C(O)C[C@@H](O)/C=C\c1ccc([N+](=O)[O-])cc1